Reaction enthalpies from bond strengths, computed (isolated molecules, 298.15 K, bond dissociation enthalpies in kJ/mol, machine-learned potential, ±2 kJ/mol)

C=CCc1ccc(-c2ccco2)o1 + CCl (chloromethane) -> C=CCC (1-butene) + Clc1ccc(-c2ccco2)o1; broken C-C in C=CCc1ccc(-c2ccco2)o1 409.3, C-Cl in CCl (chloromethane) 349.7; formed C-C in C=CCC (1-butene) 313.6, C-Cl in Clc1ccc(-c2ccco2)o1 424.5; ΔH 759.0 - 738.1 = 20.9 kJ/mol

C=Cc1ccc(Br)o1 + CCl (chloromethane) -> CBr (bromomethane) + C=Cc1ccc(Cl)o1; broken Br-C in C=Cc1ccc(Br)o1 360.0, C-Cl in CCl (chloromethane) 349.7; formed Br-C in CBr (bromomethane) 293.5, C-Cl in C=Cc1ccc(Cl)o1 423.4; ΔH 709.7 - 716.9 = -7.2 kJ/mol

C=Cc1ccc(CC#N)o1 + S (hydrogen sulfide) -> N#CCS + C=Cc1ccco1 (2-vinylfuran); broken C-C in C=Cc1ccc(CC#N)o1 425.8, S-H in S (hydrogen sulfide) 380.5; formed C-S in N#CCS 269.4, C-H in C=Cc1ccco1 (2-vinylfuran) 501.1; ΔH 806.3 - 770.5 = 35.8 kJ/mol